Table of single atoms of B and N, B11N11, calculated:

Start (Å):
N -3.16 -2.03 -0.03
B -1.57 -2.06 -0.02
N -0.14 -2.15 0.07
B 1.29 -2.07 0.00
N 2.82 -1.99 0.03
B 3.10 -0.87 0.01
N 2.98 0.65 -0.05
B 3.12 2.03 0.01
N 1.67 2.07 -0.01
B 0.09 2.10 -0.13
N -1.33 2.10 -0.17
B -2.87 2.16 -0.04
N -3.09 0.84 -0.09
B -3.09 -0.67 -0.04
N -3.06 -2.09 -1.51
B -3.10 -2.06 -3.11
N -3.19 2.07 -1.58
B -3.09 2.10 -3.17
N 3.21 -2.11 -1.54
B 3.18 -2.06 -3.11
N 3.01 2.08 -1.60
B 3.03 2.01 -3.06

Relaxed: B11N11
Energy released: 2742 kJ/mol, ±2%

Relaxed positions (Å):
N (-2.53, -1.73, -0.04); B (-1.54, -2.58, -0.62); N (-0.19, -2.77, -0.66); B (1.05, -2.52, -0.74); N (2.39, -2.13, -0.81); B (2.67, -0.74, -0.73); N (2.77, 0.50, -0.67); B (2.59, 1.92, -0.74); N (1.27, 2.41, -0.57); B (-0.02, 2.52, -0.66); N (-1.33, 2.57, -0.70); B (-2.66, 2.16, -0.99); N (-2.97, 0.81, -0.71); B (-2.80, -0.41, -0.46); N (-2.81, -2.93, -1.18); B (-3.98, -3.55, -0.73); N (-3.60, 3.09, -1.51); B (-4.43, 3.90, -1.98); N (3.35, -3.03, -1.10); B (4.25, -3.84, -1.35); N (3.68, 2.80, -0.98); B (4.63, 3.58, -1.18)